Computed reaction thermochemistry (isolated molecules, 298.15 K, machine-learned potential, ±0.03 eV)

| reaction | reaction enthalpy (eV) | Gibbs energy of reaction (eV) | log10 K |
| --- | --- | --- | --- |
| methanol, CO + O=C(O)c1cnsc1B(O)O = COC(=O)c1cnsc1B(O)O + water, O | -0.235 | -0.181 | 3.1 |
| O=C(OCCl)c1cnsc1B(O)O + hydrogen chloride, Cl = COC(=O)c1cnsc1B(O)O + chlorine, ClCl | 1.179 | 1.144 | -19.3 |
| CC(C)(C)C1CCC(F)C(Cl)C1 + hydrogen chloride, Cl = CC(C)(C)C1CCC(F)CC1 + chlorine, ClCl | 1.332 | 1.299 | -22.0 |
| CC(C)(C)C1CCC(F)(Cl)CC1 + hydrogen chloride, Cl = CC(C)(C)C1CCC(F)CC1 + chlorine, ClCl | 1.461 | 1.420 | -24.0 |
| NCF + O=C(O)O = O=C(O)NCF + water, O | -0.191 | -0.171 | 2.9 |
| O=C(O)NC(F)Cl + hydrogen chloride, Cl = O=C(O)NCF + chlorine, ClCl | 1.233 | 1.218 | -20.6 |